Isomers of C7H12N4O (calculated, gas phase, 298.15 K, machine-learned potential, ±0.02 eV)

{"isomer": "CC(=O)c1nnnn1C(C)(C)C", "enthalpy_above_the_lowest_of_these_ev": 0.000}
{"isomer": "C=C[C@](CN)(CO)n1cncn1", "enthalpy_above_the_lowest_of_these_ev": 0.022}
{"isomer": "CC(=O)CC(C)(C)n1cnnn1", "enthalpy_above_the_lowest_of_these_ev": 0.053}
{"isomer": "N#C[C@]1(/C=N/O)CCCN[C@@H]1N", "enthalpy_above_the_lowest_of_these_ev": 0.761}
{"isomer": "CC(C)(C)/C(=N/O)n1cnnc1", "enthalpy_above_the_lowest_of_these_ev": 1.088}
{"isomer": "CO[C@H](Nc1cnn[nH]1)C1CC1", "enthalpy_above_the_lowest_of_these_ev": 1.378}